**Conformers, calculated (gas phase, atoms numbered as in the SMILES, hydrogens last, machine-learned potential, ±0.004 eV)**

C#C[C@H]1[C@@H]2CCCC[C@H]2CC[C@@H]1SC[C@@H](C#C)N1CCCNC1

| conformer | shape | relative energy (eV) |
| --- | --- | --- |
| 1 | C11-C12-S13-C14 74°; C12-S13-C14-C15 82°; S13-C14-C15-C16 169°; C14-C15-N18-C19 159°; C2 on C3 equatorial; C5 on C4 equatorial; C8 on C9 equatorial; S13 on C12 equatorial; C3 on C4 equatorial; C10 on C9 equatorial; C15 on N18 equatorial | 0.000 |
| 2 | C11-C12-S13-C14 165°; C12-S13-C14-C15 -86°; S13-C14-C15-C16 -60°; C14-C15-N18-C19 -161° | 0.233 |
| 3 | C11-C12-S13-C14 141°; C12-S13-C14-C15 -73°; S13-C14-C15-C16 -54°; C14-C15-N18-C19 -172° | 0.345 |
| 4 | C11-C12-S13-C14 82°; C12-S13-C14-C15 81°; S13-C14-C15-C16 71°; C14-C15-N18-C19 -67° | 0.365 |
| 5 | C11-C12-S13-C14 165°; C12-S13-C14-C15 -175°; S13-C14-C15-C16 72°; C14-C15-N18-C19 -67° | 0.373 |

CC(=O)Nc1cccc(C(=O)NCC=O)c1

| conformer | shape | relative energy (eV) |
| --- | --- | --- |
| 1 | C1-C2-N4-C5 177°; C2-N4-C5-C6 3°; C8-C9-C10-O11 164°; C9-C10-N12-C13 -178°; C10-N12-C13-C14 174° | 0.000 |
| 2 | C1-C2-N4-C5 -176°; C2-N4-C5-C6 171°; C8-C9-C10-O11 20°; C9-C10-N12-C13 171°; C10-N12-C13-C14 -90° | 0.066 |
| 3 | C1-C2-N4-C5 178°; C2-N4-C5-C6 1°; C8-C9-C10-O11 -158°; C9-C10-N12-C13 170°; C10-N12-C13-C14 -95° | 0.067 |
| 4 | C1-C2-N4-C5 176°; C2-N4-C5-C6 -171°; C8-C9-C10-O11 -156°; C9-C10-N12-C13 178°; C10-N12-C13-C14 -172° | 0.077 |
| 5 | C1-C2-N4-C5 180°; C2-N4-C5-C6 170°; C8-C9-C10-O11 17°; C9-C10-N12-C13 179°; C10-N12-C13-C14 -76° | 0.085 |

C#CC[C@H]1C[C@H]1c1ccc(C)cc1

| conformer | shape | relative energy (eV) |
| --- | --- | --- |
| 1 | C2-C3-C4-C5 -163°; C5-C6-C7-C8 142° | 0.000 |
| 2 | C2-C3-C4-C5 85°; C5-C6-C7-C8 151° | 0.009 |
| 3 | C2-C3-C4-C5 -16°; C5-C6-C7-C8 -38° | 0.072 |
| 4 | C2-C3-C4-C5 12°; C5-C6-C7-C8 170° | 0.096 |

C#CC[C@H]1C[C@@H]1c1ccc(C)cc1

| conformer | shape | relative energy (eV) |
| --- | --- | --- |
| 1 | C2-C3-C4-C5 -35°; C5-C6-C7-C8 149° | 0.000 |
| 2 | C2-C3-C4-C5 85°; C5-C6-C7-C8 -33° | 0.019 |
| 3 | C2-C3-C4-C5 -153°; C5-C6-C7-C8 148° | 0.021 |
| 4 | C2-C3-C4-C5 -153°; C5-C6-C7-C8 -129° | 0.036 |
| 5 | C2-C3-C4-C5 84°; C5-C6-C7-C8 -128° | 0.060 |